Calculated positions (Å), relaxed molecules. Atoms in the order of the SMILES, hydrogens last

**O/C=C\C1CCC1**

atom x y z
O1 1.698 -1.078 2.098
C2 0.354 -1.303 2.073
C3 -0.456 -1.000 1.058
C4 0.013 -0.355 -0.206
C5 -1.022 -0.004 -1.296
C6 -0.210 1.272 -1.604
C7 0.422 1.148 -0.203
H8 1.952 -0.641 1.281
H9 0.012 -1.762 2.987
H10 -1.508 -1.221 1.173
H11 0.821 -0.938 -0.662
H12 -1.979 0.244 -0.837
H13 -1.183 -0.724 -2.095
H14 0.526 1.092 -2.387
H15 -0.759 2.181 -1.835
H16 -0.153 1.690 0.546
H17 1.477 1.397 -0.091

**O=C(CB(O)O)/N=C\S**

atom x y z
O1 0.483 -1.561 0.269
C2 0.798 -0.389 0.152
C3 0.313 0.493 -0.960
B4 -1.109 0.102 -1.546
O5 -1.649 -1.131 -1.394
O6 -1.776 1.058 -2.247
N7 1.725 0.211 1.007
C8 1.520 0.352 2.252
S9 0.124 -0.078 3.220
H10 0.369 1.539 -0.664
H11 1.042 0.383 -1.771
H12 -1.057 -1.686 -0.867
H13 -2.605 0.723 -2.595
H14 2.294 0.822 2.850
H15 -0.473 -0.840 2.294